## Conformers of C#CC[C@@H]1C=C1C(F)(F)F (calculated, isolated molecules, atoms numbered as in the SMILES, hydrogens last, machine-learned potential, ±0.4 kJ/mol)

conformer  shape                                energy above the lowest (kJ/mol)
1          C2-C3-C4-C5 29°; C5-C6-C7-F8 -123°   0.00
2          C2-C3-C4-C5 25°; C5-C6-C7-F8 -1°     0.02
3          C2-C3-C4-C5 -89°; C5-C6-C7-F8 -121°  0.37
4          C2-C3-C4-C5 151°; C5-C6-C7-F8 1°     1.73